**Vibrations, computed (gas phase, harmonic)**

C#CBCC(=O)OC, C5H7BO2

Harmonic vibrations (cm^-1): 37, 68, 85, 146, 166, 243, 254, 291, 400, 501, 618, 629, 636, 748, 773, 821, 879, 924, 959, 1058, 1138, 1186, 1203, 1219, 1255, 1319, 1424, 1479, 1496, 1508, 1798, 2107, 2645, 3043, 3064, 3097, 3146, 3177, 3446
Zero-point energy: 293 kJ/mol
Entropy at 298.15 K (vibrations below 60 cm^-1 counted as 60): 399.1 J/(mol K)
Rotational constants (GHz): 2.882, 1.533, 1.240

C#CBCC(N)=O, C4H6BNO

Harmonic vibrations (cm^-1): 31, 84, 125, 242, 252, 393, 449, 460, 536, 542, 637, 647, 731, 746, 770, 899, 922, 983, 1080, 1148, 1220, 1282, 1372, 1423, 1641, 1772, 2101, 2646, 2981, 3131, 3443, 3579, 3706
Zero-point energy: 251 kJ/mol
Entropy at 298.15 K (vibrations below 60 cm^-1 counted as 60): 367.7 J/(mol K)
Rotational constants (GHz): 4.901, 1.740, 1.411